Isomers, computed (isolated molecules, 298.15 K)

C10H6F3N3O3 (±0.3 kcal/mol):

isomer: enthalpy above the lowest of these (kcal/mol)
- NC(=O)c1c(/C=N\O)c(C(F)(F)F)cc2ocnc12: 0.1
- NC(=O)c1c(/C=N/O)c(C(F)(F)F)cc2ocnc12: 0.0

C8H18O2Si (±0.5 kcal/mol):

- COC([SiH3])(CC1CCC1)OC: 80.1
- C=C[C@@H](O)[C@H](O)C[Si](C)(C)C: 21.2
- C[Si](C)(C)/C=C(\O)CCCO: 16.7
- C[Si](C)(C)C/C(O)=C/CCO: 15.9
- C[C@@H](O)CC(=O)C[Si](C)(C)C: 0.0

C10H18O2 (±0.2 kcal/mol):

- CC(=O)CCO/C=C\C(C)(C)C: 1.9
- CC(=O)CCO/C=C/C(C)(C)C: 0.0

C6H10N2O2 (±0.2 kcal/mol):

- CC(=O)N[C@@H]1C(=O)N[C@@H]1C: 0.4
- CC(=O)N[C@@H]1C(=O)N[C@H]1C: 0.0

C7H10ClN3 (±0.2 kcal/mol):

- C=C[C@@]1(C#N)N[C@]1(Cl)N(C)C: 0.4
- C=C[C@@]1(C#N)N[C@@]1(Cl)N(C)C: 0.0

C9H9FOS (±0.2 kcal/mol):

- C=CO[C@@H](F)/C=C\c1cccs1: 1.4
- C=CO[C@@H](F)/C=C/c1cccs1: 0.0

C8H10O4 (±0.5 kcal/mol):

- CC(=O)[C@@H](O)/C=C/C(=O)[C@H]1CO1: 45.3
- C#CCOC(=O)OCCC(C)=O: 37.9
- CC#CCOC(=O)OCC(C)=O: 35.3
- C=C(CO/C=C/C=O)OC(C)=O: 32.7
- O=C(O)C(=O)/C=C/[C@@H](O)C1CC1: 26.7
- C#CCCC(=O)[C@@H](O)CC(=O)O: 26.6
- C=C/C=C(\CO)C(=O)OC(C)=O: 14.4
- O=C(O)COC(=O)/C=C\C1CC1: 14.3
- COC(=O)/C=C/C=C/C(=O)OC: 11.5
- CC(=O)O[C@@H]1C[C@@H]1/C=C/C(=O)O: 10.1
- C=CCCC(=O)/C=C(\O)C(=O)O: 5.6
- C=CC(=O)CCC(=O)OC(C)=O: 0.0

C10H17F2NO (±0.2 kcal/mol):

- C=C[C@@H]1CCN(C(F)F)C[C@@H]1CCO: 1.6
- C=C[C@@H]1CCN(C(F)F)C[C@H]1CCO: 0.0